Bond lengths and angles of CCO/C(=C\c1ccn[nH]1)[C@@H]1CN1 (computed, isolated molecules, atoms numbered as in the SMILES, hydrogens last)

bond: length (Å)
C1-C2: 1.506
C2-O3: 1.444
O3-C4: 1.375
C4=C5: 1.341
C5-C6: 1.449
C6:C7: 1.385
C7:C8: 1.405
C8:N9: 1.331
N9:N10: 1.342
C4-C11: 1.477
C11-C12: 1.482
C12-N13: 1.468
N10:C6: 1.356
N13-C11: 1.477
C1-H14: 1.089
C1-H15: 1.089
C1-H16: 1.088
C2-H17: 1.093
C2-H18: 1.088
C5-H19: 1.081
C7-H20: 1.075
C8-H21: 1.076
N10-H22: 1.004
C11-H23: 1.082
C12-H24: 1.081
C12-H25: 1.079
N13-H26: 1.013

angle: value (degrees)
C1-C2-O3: 107.6
C2-O3-C4: 112.9
O3-C4-C5: 121.3
O3-C4-C11: 115.7
C5-C4-C11: 122.9
C4-C5-C6: 125.8
C5-C6-C7: 130.3
C5-C6-N10: 124.1
C7-C6-N10: 105.5
C6-C7-C8: 104.9
C7-C8-N9: 111.8
C8-N9-N10: 104.3
N9-N10-C6: 113.5
C4-C11-C12: 120.6